## Acidities, computed (isolated molecules, 298.15 K, ±2 kJ/mol)

### CC(N)C(=O)OCS(C)(=O)=O

ion formed	atom	deprotonation enthalpy (kJ/mol)
C[C-](N)C(=O)OCS(C)(=O)=O	C	1477.1
[CH2-]S(=O)(=O)COC(=O)C(C)N	C	1495.5
CC(N)C(=O)O[CH-]S(C)(=O)=O	C	1511.1
CC([NH-])C(=O)OCS(C)(=O)=O	N	1543.5

### CC(N)C(=O)OC[N+](=O)[O-]

ion formed	atom	deprotonation enthalpy (kJ/mol)
CC(N)C(=O)O[CH-][N+](=O)[O-]	C	1465.4
C[C-](N)C(=O)OC[N+](=O)[O-]	C	1492.0
CC([NH-])C(=O)OC[N+](=O)[O-]	N	1575.0

### CC(N)C(=O)OCc1ccccc1

ion formed	atom	deprotonation enthalpy (kJ/mol)
C[C-](N)C(=O)OCc1ccccc1	C	1542.0
CC([NH-])C(=O)OCc1ccccc1	N	1599.9

### CCC(N)C(=O)OC

ion formed	atom	deprotonation enthalpy (kJ/mol)
CC[C-](N)C(=O)OC	C	1558.0
CCC([NH-])C(=O)OC	N	1616.7

### CCC(N)C(=O)OCC(=O)O

ion formed	atom	deprotonation enthalpy (kJ/mol)
CCC(N)C(=O)OCC(=O)[O-]	O	1389.0
CCC(N)C(=O)O[CH-]C(=O)O	C	1507.1
CC[C-](N)C(=O)OCC(=O)O	C	1525.0

### CCC(N)C(=O)OCC(C)=O

ion formed	atom	deprotonation enthalpy (kJ/mol)
[CH2-]C(=O)COC(=O)C(N)CC	C	1495.7
CCC(N)C(=O)O[CH-]C(C)=O	C	1499.3
CC[C-](N)C(=O)OCC(C)=O	C	1516.6
CCC([NH-])C(=O)OCC(C)=O	N	1592.6

### CCC(N)C(=O)OCC(C)C

ion formed	atom	deprotonation enthalpy (kJ/mol)
CC[C-](N)C(=O)OCC(C)C	C	1549.4
CCC([NH-])C(=O)OCC(C)C	N	1606.2

### CCC(N)C(=O)OCC(F)(F)F

ion formed	atom	deprotonation enthalpy (kJ/mol)
CC[C-](N)C(=O)OCC(F)(F)F	C	1512.1
CCC([NH-])C(=O)OCC(F)(F)F	N	1587.5

### CCC(N)C(=O)OCC1CC1

ion formed	atom	deprotonation enthalpy (kJ/mol)
CC[C-](N)C(=O)OCC1CC1	C	1556.2
CCC([NH-])C(=O)OCC1CC1	N	1619.1

### CCC(N)C(=O)OCCN

ion formed	atom	deprotonation enthalpy (kJ/mol)
CC[C-](N)C(=O)OCCN	C	1535.7
CCC([NH-])C(=O)OCCN	N	1583.6
CCC(N)C(=O)OCC[NH-]	N	1624.4

### CCC(N)C(=O)OCCO

ion formed	atom	deprotonation enthalpy (kJ/mol)
CC[C-](N)C(=O)OCCO	C	1505.6
CCC(N)C(=O)OCC[O-]	O	1534.8
CCC([NH-])C(=O)OCCO	N	1548.2

### CCC(N)C(=O)OCCc1ccccc1

ion formed	atom	deprotonation enthalpy (kJ/mol)
CC[C-](N)C(=O)OCCc1ccccc1	C	1532.1
CCC([NH-])C(=O)OCCc1ccccc1	N	1602.6